**Conformers of CO[C@@]12CCN[C@@]1(N(C)c1cccc3ccccc13)CCCS2, calculated (isolated molecules, atoms numbered as in the SMILES, hydrogens last, ±0.4 kJ/mol)**

conformer: shape, energy above the lowest (kJ/mol)
- 1: C1-O2-C3-C4 62°; N6-C7-N8-C9 76°; C7-N8-C10-C11 64°; O2 on C3 axial; C4 on C3 equatorial; N6 on C7 equatorial; N8 on C7 axial, 0.0
- 2: C1-O2-C3-C4 67°; N6-C7-N8-C9 161°; C7-N8-C10-C11 47°; O2 on C3 axial; C4 on C3 equatorial; N6 on C7 equatorial; N8 on C7 axial, 7.4
- 3: C1-O2-C3-C4 63°; N6-C7-N8-C9 93°; C7-N8-C10-C11 61°, 17.0
- 4: C1-O2-C3-C4 65°; N6-C7-N8-C9 172°; C7-N8-C10-C11 43°, 19.6